**Computed isomers (gas phase, 298.15 K)**

**C12H13BrO (±1 kJ/mol)**

{"isomer": "C=C[C@H](Br)OC/C=C\\c1ccccc1", "relative_enthalpy_kj_per_mol": 8}
{"isomer": "C=C[C@H](Br)OC/C=C/c1ccccc1", "relative_enthalpy_kj_per_mol": 0}

**C5H6ClFO (±0.8 kJ/mol)**

{"isomer": "C=CO[C@H](F)/C=C/Cl", "relative_enthalpy_kj_per_mol": 0}
{"isomer": "C=CO[C@H](F)/C=C\\Cl", "relative_enthalpy_kj_per_mol": 1}

**C16H27N3O5 (±1.4 kJ/mol)**

{"isomer": "CC(C)[C@]1(O)CC[C@@](C(=O)O)([C@H](CO)NC[C@H](O)n2cccn2)C1", "relative_enthalpy_kj_per_mol": 9}
{"isomer": "CC(C)[C@]1(O)CC[C@](C(=O)O)([C@H](CO)NC[C@H](O)n2cccn2)C1", "relative_enthalpy_kj_per_mol": 0}
{"isomer": "CC(C)[C@]1(O)CC[C@](C(=O)O)([C@@H](CO)NC[C@H](O)n2cccn2)C1", "relative_enthalpy_kj_per_mol": 1}
{"isomer": "CC(C)[C@]1(O)CC[C@](C(=O)O)([C@@H](CO)NC[C@@H](O)n2cccn2)C1", "relative_enthalpy_kj_per_mol": 6}

**C10H18O (±0.9 kJ/mol)**

{"isomer": "CC(C)[C@H]1C=CCC[C@@H]1CO", "relative_enthalpy_kj_per_mol": 0}
{"isomer": "CC(C)[C@H]1C=CCC[C@H]1CO", "relative_enthalpy_kj_per_mol": 4}

**C12H15NO (±1 kJ/mol)**

{"isomer": "NCC/C=C/C(=O)Cc1ccccc1", "relative_enthalpy_kj_per_mol": 0}
{"isomer": "NCC/C=C\\C(=O)Cc1ccccc1", "relative_enthalpy_kj_per_mol": 8}

**C11H20N4SSi (±1.1 kJ/mol)**

{"isomer": "C[Si](C)(C)[C@H]1S[C@@H]2NCCC[C@@H]2c2n[nH]nc21", "relative_enthalpy_kj_per_mol": 4}
{"isomer": "C[Si](C)(C)[C@H]1S[C@H]2NCCC[C@@H]2c2n[nH]nc21", "relative_enthalpy_kj_per_mol": 0}
{"isomer": "C[Si](C)(C)[C@H]1S[C@H]2NCCC[C@H]2c2n[nH]nc21", "relative_enthalpy_kj_per_mol": 13}
{"isomer": "C[Si](C)(C)[C@H]1S[C@@H]2NCCC[C@H]2c2n[nH]nc21", "relative_enthalpy_kj_per_mol": 5}

**C20H31NS3 (±1.4 kJ/mol)**

{"isomer": "CCc1ccncc1SC[C@H]1CCCC[C@@H]2SSCC[C@@H](C)[C@H]2C1", "relative_enthalpy_kj_per_mol": 5}
{"isomer": "CCc1ccncc1SC[C@H]1CCCC[C@@H]2SSCC[C@H](C)[C@@H]2C1", "relative_enthalpy_kj_per_mol": 0}
{"isomer": "CCc1ccncc1SC[C@H]1CCCC[C@H]2SSCC[C@@H](C)[C@H]2C1", "relative_enthalpy_kj_per_mol": 1}
{"isomer": "CCc1ccncc1SC[C@H]1CCCC[C@H]2SSCC[C@H](C)[C@H]2C1", "relative_enthalpy_kj_per_mol": 4}

**C12H15N (±2 kJ/mol)**

{"isomer": "CC(C)c1cccc(CCC#N)c1", "relative_enthalpy_kj_per_mol": 0}
{"isomer": "CC#CCc1cccc(N(C)C)c1", "relative_enthalpy_kj_per_mol": 200}
{"isomer": "C#CCc1cccc(CN(C)C)c1", "relative_enthalpy_kj_per_mol": 219}
{"isomer": "C#CCCc1cccc(N(C)C)c1", "relative_enthalpy_kj_per_mol": 209}